## Electron affinities of radicals, computed (gas phase, 298.15 K, from a machine-learned potential, ±0.03 eV)

radical	anion	electron affinity (eV)
Cc1ccc2c(c1)C([Si](C)(C)COCCCC[O])C2	Cc1ccc2c(c1)C([Si](C)(C)COCCCC[O-])C2	2.248